# Electron affinities of radicals, calculated (gas phase, 298.15 K, ±0.5 kcal/mol)

radical	anion	electron affinity (kcal/mol)
C=CCC[C](CN)C(=O)O	C=CCC[C-](CN)C(=O)O	39.2
[CH2]C(=O)Nc1ccccc1Cl	[CH2-]C(=O)Nc1ccccc1Cl	47.6
[NH]c1ccc(C2NC(=O)C2C(F)(F)F)cc1	[NH-]c1ccc(C2NC(=O)C2C(F)(F)F)cc1	51.3
Nc1ccc(C2NC(=O)[C]2C(F)(F)F)cc1	Nc1ccc(C2NC(=O)[C-]2C(F)(F)F)cc1	62.6
CC(=O)[N]c1ccccc1Cl	CC(=O)[N-]c1ccccc1Cl	66.0
Nc1ccc(C2[N]C(=O)C2C(F)(F)F)cc1	Nc1ccc(C2[N-]C(=O)C2C(F)(F)F)cc1	78.7
C=CCCC(CN)C([O])=O	C=CCCC(CN)C(=O)[O-]	83.8